## Heats of reaction, computed (isolated molecules, 298.15 K, from a machine-learned potential, ±3 kJ/mol)

reaction: reaction enthalpy (kJ/mol) | Gibbs energy of reaction (kJ/mol) | log10 K
OCC1C2CCCC12 -> C=C1C2CCCC12 + water, O: 76 | 29 | -5.1
C#CCC1=CCCS1(=O)=O + hydrogen, [H][H] -> C#CCC1CCCS1(=O)=O: -118 | -80 | 13.9
C=C(C)C1=CCCS1(=O)=O + chlorine, ClCl -> C=C(C)C1=CC(Cl)CS1(=O)=O + hydrogen chloride, Cl: -115 | -113 | 19.8
CC#CC1=CCCS1(=O)=O + hydrogen bromide, Br -> CC#CC1(Br)CCCS1(=O)=O: -38 | 9 | -1.5
CC(=O)NC1=CCCS1(=O)=O + water, O -> CC(=O)NC1C(O)CCS1(=O)=O: -52 | 0 | 0.0
CC(C)C1=CCCS1(=O)=O + water, O -> CC(C)C1(O)CCCS1(=O)=O: -51 | 0 | 0.0
CN(C)C1=CCCS1(=O)=O + chlorine, ClCl -> CN(CCl)C1=CCCS1(=O)=O + hydrogen chloride, Cl: -133 | -130 | 22.8
COC(=O)C1=CCCS1(=O)=O + hydrogen, [H][H] -> COC(=O)C1CCCS1(=O)=O: -124 | -85 | 14.8
COCC1=CCCS1(=O)=O + chlorine, ClCl -> COCC1=CC(Cl)CS1(=O)=O + hydrogen chloride, Cl: -114 | -112 | 19.6
COc1ccc(C2=CCCS2(=O)=O)cc1 + hydrogen bromide, Br -> COc1ccc(C2C(Br)CCS2(=O)=O)cc1: -53 | -5 | 0.9